## Isomers, calculated (isolated molecules, 298.15 K)

### C9H19NO (±2 kJ/mol)

| isomer | relative enthalpy (kJ/mol) |
| --- | --- |
| C[C@@H](CC(N)=O)CC(C)(C)C | 0 |
| CC(C)[C@@H]1CCC[C@H](CO)N1 | 80 |
| CN[C@@H]1CC[C@@H](C(C)C)CO1 | 115 |
| C[C@@H]1CN(C(C)(C)C)CCO1 | 128 |
| CN(C)CO/C=C/C(C)(C)C | 198 |

### C10H10F3NO (±3 kJ/mol)

| isomer | relative enthalpy (kJ/mol) |
| --- | --- |
| CC(=O)NCc1ccc(C(F)(F)F)cc1 | 0 |
| O=C(CC(F)(F)F)NCc1ccccc1 | 5 |
| CNC(=O)Cc1ccc(C(F)(F)F)cc1 | 6 |
| O=C(CC(F)F)NCc1ccc(F)cc1 | 49 |

### C12H15ClN2O5S (±1.3 kJ/mol)

| isomer | relative enthalpy (kJ/mol) |
| --- | --- |
| O=C(O[C@@H](Cl)[C@@H](S)CO)[C@H]1CC[C@@H](C(=O)c2cnon2)C1 | 0 |
| O=C(O[C@@H](Cl)[C@H](S)CO)[C@@H]1CC[C@@H](C(=O)c2cnon2)C1 | 1 |
| O=C(O[C@@H](Cl)[C@@H](S)CO)[C@@H]1CC[C@H](C(=O)c2cnon2)C1 | 6 |
| O=C(O[C@@H](Cl)[C@@H](S)CO)[C@@H]1CC[C@@H](C(=O)c2cnon2)C1 | 7 |

### C10H18O2SSi (±1 kJ/mol)

| isomer | relative enthalpy (kJ/mol) |
| --- | --- |
| C=C[C@@H](S/C=C\CC(=O)O)[Si](C)(C)C | 0 |
| C=C[C@@H](S/C=C/CC(=O)O)[Si](C)(C)C | 3 |

### C14H16BrN3O2 (±1.3 kJ/mol)

| isomer | relative enthalpy (kJ/mol) |
| --- | --- |
| CO[C@@H]1NCCC[C@H]1Oc1ncnc2cc(Br)ccc12 | 0 |
| CO[C@@H]1NCCC[C@@H]1Oc1ncnc2cc(Br)ccc12 | 1 |

### C12H13ClO3 (±3 kJ/mol)

| isomer | relative enthalpy (kJ/mol) |
| --- | --- |
| CC(=O)[C@@H](O)CC(=O)Cc1ccc(Cl)cc1 | 0 |
| COc1ccc(C(=O)/C=C/[C@@H](O)CCl)cc1 | 97 |
| O=C(C[C@@H]1CO1)C[C@@H](O)c1ccc(Cl)cc1 | 123 |

### C15H27F3N2O2 (±1.3 kJ/mol)

| isomer | relative enthalpy (kJ/mol) |
| --- | --- |
| CCO[C@@H]1NC[C@@H](OC(F)(F)F)[C@@H]2CC[C@@H](N(C)C)C[C@]12C | 0 |
| CCO[C@@H]1NC[C@H](OC(F)(F)F)[C@@H]2CC[C@H](N(C)C)C[C@@]12C | 2 |
| CCO[C@@H]1NC[C@@H](OC(F)(F)F)[C@H]2CC[C@@H](N(C)C)C[C@]21C | 15 |
| CCO[C@@H]1NC[C@@H](OC(F)(F)F)[C@H]2CC[C@@H](N(C)C)C[C@@]21C | 17 |

### C8H16FN3O4 (±1.1 kJ/mol)

| isomer | relative enthalpy (kJ/mol) |
| --- | --- |
| CN(C)[C@@H](F)O[C@@]1(CN)COC[C@H]1[N+](=O)[O-] | 0 |
| CN(C)[C@@H](F)O[C@]1(CN)COC[C@@H]1[N+](=O)[O-] | 1 |
| CN(C)[C@@H](F)O[C@]1(CN)COC[C@H]1[N+](=O)[O-] | 4 |
| CN(C)[C@@H](F)O[C@@]1(CN)COC[C@@H]1[N+](=O)[O-] | 6 |